## Bonds broken and formed (calculated, gas phase, 298.15 K, bond dissociation enthalpies in kJ/mol, ±2 kJ/mol)

C#CCC(CN(C)C)OC(C)=O + O -> CC(=O)OC(O)CN(C)C + C#CC: ΔH 17.8 kJ/mol
  broken: C-C in C#CCC(CN(C)C)OC(C)=O 329.1, O-H in O 496.4
  formed: C-O in CC(=O)OC(O)CN(C)C 424.8, C-H in C#CC 382.9

C#CCCC(CC)OC(C)=O + F -> C#CF + CCC(CC)OC(C)=O: ΔH 126.7 kJ/mol
  broken: C-C in C#CCCC(CC)OC(C)=O 523.6, F-H in F 570.3
  formed: C-F in C#CF 542.4, C-H in CCC(CC)OC(C)=O 424.8

C=C(C)C(C)OC(C)=O + Cl -> C=C(C)C(C)OC(=O)CCl + [H][H]: ΔH 87.9 kJ/mol
  broken: C-H in C=C(C)C(C)OC(C)=O 411.9, Cl-H in Cl 431.1
  formed: C-Cl in C=C(C)C(C)OC(=O)CCl 319.7, H-H in [H][H] 435.4

C=C(C)CC(C)OC(C)=O + OO -> C=C(O)CC(C)OC(C)=O + CO: ΔH -220.9 kJ/mol
  broken: C-C in C=C(C)CC(C)OC(C)=O 419.2, O-O in OO 209.5
  formed: C-O in C=C(O)CC(C)OC(C)=O 465.5, C-O in CO 384.1

C=C(C)CC(OC(C)=O)c1ccco1 + Cl -> CC(=O)OC(Cl)c1ccco1 + C=C(C)C: ΔH 42.9 kJ/mol
  broken: C-C in C=C(C)CC(OC(C)=O)c1ccco1 270.0, Cl-H in Cl 431.1
  formed: C-Cl in CC(=O)OC(Cl)c1ccco1 286.0, C-H in C=C(C)C 372.2

C=CC(CC(=O)OC)OC(C)=O + ClCl -> Cl + C=CC(CC(=O)OCCl)OC(C)=O: ΔH -115.9 kJ/mol
  broken: H-C in C=CC(CC(=O)OC)OC(C)=O 417.5, Cl-Cl in ClCl 242.0
  formed: H-Cl in Cl 431.1, C-Cl in C=CC(CC(=O)OCCl)OC(C)=O 344.3